**Computed conformers (gas phase, atoms numbered as in the SMILES, hydrogens last, machine-learned potential, ±0.1 kcal/mol)**

**C1CC[C@@H]2CCS[C@@H]2[C@H]2CCC[C@@H]2C1**

conformer,shape,relative energy (kcal/mol)
1,differs in other angles,0.00
2,differs in other angles,0.20
3,differs in other angles,1.85
4,differs in other angles,4.34

**C1CC[C@@H]2CCS[C@@H]2CC1**

conformer,shape,relative energy (kcal/mol)
1,differs in other angles,0.00
2,differs in other angles,1.75
3,differs in other angles,2.11
4,differs in other angles,3.45
5,differs in other angles,4.13

**C1CC[C@@H]2CCS[C@H]2CC1**

conformer,shape,relative energy (kcal/mol)
1,differs in other angles,0.00
2,differs in other angles,4.14

**C1CC[C@@H]2CCS[C@@H]2CNC1**

conformer,shape,relative energy (kcal/mol)
1,differs in other angles,0.00
2,differs in other angles,0.14
3,differs in other angles,1.23
4,differs in other angles,1.45
5,differs in other angles,2.34

**C1CC[C@@H]2CCS[C@H]2CNC1**

conformer,shape,relative energy (kcal/mol)
1,differs in other angles,0.00
2,differs in other angles,0.66
3,differs in other angles,1.34
4,differs in other angles,3.79
5,differs in other angles,6.56

**C1CC[C@@H]2CCS[C@@H]2CSC1**

conformer,shape,relative energy (kcal/mol)
1,differs in other angles,0.00
2,differs in other angles,0.99